## Geometry and vibrations (computed, isolated molecules, Å, at the energy minimum)

### COc1nnncc1Sc1cccc(F)c1, C10H8FN3OS

Frequencies (harmonic, cm-1): 20, 31, 56, 116, 127, 141, 190, 218, 241, 246, 284, 286, 408, 421, 434, 443, 461, 522, 528, 600, 616, 628, 694, 700, 730, 792, 803, 875, 898, 902, 922, 940, 997, 1018, 1028, 1056, 1086, 1091, 1115, 1171, 1175, 1184, 1206, 1256, 1283, 1292, 1328, 1332, 1428, 1457, 1496, 1502, 1508, 1512, 1557, 1568, 1634, 1640, 3068, 3153, 3183, 3197, 3206, 3210, 3215, 3222
Zero-point energy: 106.7 kcal/mol
Entropy at 298.15 K (vibrations below 60 cm^-1 counted as 60): 493.6 J/(mol K)
Rotational constants (GHz): 1.039, 0.253, 0.234

24
C10H8FN3OS
C -4.025 -1.432 -1.773
O -2.832 -0.727 -1.402
C -2.005 -1.354 -0.568
N -2.300 -2.558 -0.124
N -1.469 -3.185 0.716
N -0.363 -2.619 1.110
C -0.037 -1.387 0.671
C -0.832 -0.676 -0.198
S -0.540 0.917 -0.861
C 0.992 1.319 -0.064
C 0.984 1.931 1.188
C 2.188 2.263 1.799
C 3.398 1.996 1.168
C 3.373 1.395 -0.078
F 4.534 1.138 -0.695
C 2.195 1.046 -0.713
H -4.555 -0.754 -2.432
H -4.618 -1.661 -0.892
H -3.773 -2.356 -2.285
H 0.895 -0.993 1.049
H 0.042 2.141 1.673
H 2.186 2.734 2.771
H 4.345 2.245 1.622
H 2.216 0.575 -1.684

### COc1nnnn1C(C)=O, C4H6N4O2

Frequencies (harmonic, cm-1): 55, 104, 140, 154, 158, 169, 265, 342, 351, 445, 562, 574, 660, 701, 751, 752, 972, 983, 1040, 1065, 1108, 1141, 1171, 1188, 1225, 1331, 1365, 1413, 1459, 1471, 1475, 1480, 1498, 1508, 1623, 1830, 3070, 3070, 3146, 3157, 3185, 3195
Zero-point energy: 73.4 kcal/mol
Entropy at 298.15 K (vibrations below 60 cm^-1 counted as 60): 402.4 J/(mol K)
Rotational constants (GHz): 2.209, 1.243, 0.803

16
C4H6N4O2
C 2.122 -1.737 -1.236
O 1.420 -0.568 -0.774
C 0.266 -0.833 -0.212
N -0.294 -2.000 -0.033
N -1.484 -1.736 0.596
N -1.649 -0.488 0.792
N -0.542 0.142 0.286
C -0.386 1.559 0.337
C -1.527 2.278 0.986
O 0.599 2.064 -0.120
H 2.319 -2.405 -0.402
H 3.044 -1.360 -1.661
H 1.528 -2.254 -1.985
H -1.298 3.338 0.983
H -2.449 2.083 0.443
H -1.670 1.916 2.001